Geometry, calculated (gas phase, Å, at the energy minimum):

15
C6H5N3S
N -2.129 -1.213 -1.890
S -1.374 -1.860 -0.522
H 3.123 -0.650 -0.152
C 1.448 -0.279 1.053
H -0.366 -0.768 2.061
C -1.054 1.976 -0.787
C 2.049 -0.559 -0.101
C -0.034 -0.107 1.259
N -0.838 3.105 -0.651
C -1.289 0.572 -0.886
H 1.497 -0.697 -1.020
H -0.230 0.913 1.600
N -1.998 0.059 -1.941
H 2.045 -0.140 1.946
C -0.850 -0.353 0.032

Structure: C=CCc1snnc1C#N